Electron affinities of radicals, calculated (gas phase, 298.15 K, machine-learned potential, ±2 kJ/mol)

radical	anion	electron affinity (kJ/mol)
CC1CCCC[N]1	CC1CCCC[N-]1	82
CCOC1CCC1C[NH]	CCOC1CCC1C[NH-]	97
CC(=O)OC=CCO[O]	CC(=O)OC=CCO[O-]	154
[CH2]C(=O)NC1=CCC1	[CH2-]C(=O)NC1=CCC1	177
[NH]C(CC=O)C[N+](=O)[O-]	[NH-]C(CC=O)C[N+](=O)[O-]	184
[S]C1C=COC1	[S-]C1C=COC1	218
CC(=O)[N]C1=CCC1	CC(=O)[N-]C1=CCC1	230
[CH2]C(=O)OC=CCOO	[CH2-]C(=O)OC=CCOO	238
NC([CH]C=O)C[N+](=O)[O-]	NC([CH-]C=O)C[N+](=O)[O-]	244
CCC[N]C(=O)OCN	CCC[N-]C(=O)OCN	258
C=C(C([NH])=O)C1CO1	C=C(C([NH-])=O)C1CO1	303